Calculated tautomeric equilibria (gas phase, 298.15 K, from a machine-learned potential, ±2 kJ/mol)

tautomer A	tautomer B	ΔH (A to B) (kJ/mol)	ΔG (A to B) (kJ/mol)	B at equilibrium (%)
CCCOC(=O)NC[N+](=O)[O-]	CCCOC(O)=NC[N+](=O)[O-]	79	82	<1
CCCOC(=O)NC[N+](=O)[O-]	CCCOC(O)=NC=[N+]([O-])O	94	97	<1
CCCOC(=O)NC[N+](=O)[O-]	CCCOC(=O)NC=[N+]([O-])O	45	44	<1
CC(=O)NN1CCOC(C2CC2)C1	C=C(O)NN1CCOC(C2CC2)C1	95	98	<1
CC(=O)NN1CCOC(C2CC2)C1	CC(O)=NN1CCOC(C2CC2)C1	26	30	<1
CC(=O)NCC(=O)Nc1cccc(Cl)c1	CC(=O)NCC(O)=Nc1cccc(Cl)c1	50	51	<1
CC(=O)NCC(=O)Nc1cccc(Cl)c1	CC(=O)NC=C(O)Nc1cccc(Cl)c1	87	88	<1
CC(=O)NCC(=O)Nc1cccc(Cl)c1	C=C(O)NCC(O)=Nc1cccc(Cl)c1	161	164	<1
CC(=O)NCC(=O)Nc1cccc(Cl)c1	C=C(O)NCC(=O)Nc1cccc(Cl)c1	113	115	<1
CCC1CC(C(=O)O)CCC1S(C)(=O)=O	CCC1CC(=C(O)O)CCC1S(C)(=O)=O	106	103	<1
NCCc1nnc([N+](=O)[O-])[nH]1	NCCC1=NC([N+](=O)[O-])N=N1	105	102	<1
NCCc1nnc([N+](=O)[O-])[nH]1	NCCc1nc([N+](=O)[O-])n[nH]1	-20	-20	>99
NCCc1nnc([N+](=O)[O-])[nH]1	NCC=C1N=C([N+](=O)[O-])NN1	127	126	<1
NCCc1nnc([N+](=O)[O-])[nH]1	NCC=C1NN=C([N+](=O)[O-])N1	97	95	<1
CC(C)OC(=O)Cc1ccc(Cl)cc1	CC(C)OC(O)=Cc1ccc(Cl)cc1	93	93	<1